**Computed bonds broken and formed (gas phase, 298.15 K, bond dissociation enthalpies in kcal/mol, machine-learned potential, ±0.5 kcal/mol)**

CCCCCC[N+](=O)[O-] + bromine (BrBr) -> CC(Br)CCCC[N+](=O)[O-] + hydrogen bromide (Br); broken C-H in CCCCCC[N+](=O)[O-] 98.8, Br-Br in bromine (BrBr) 46.0; formed C-Br in CC(Br)CCCC[N+](=O)[O-] 71.5, H-Br in hydrogen bromide (Br) 87.2; ΔH 144.8 - 158.7 = -13.9 kcal/mol